Conformers of C[S@](=O)c1nccc(CO)n1, calculated (gas phase, atoms numbered as in the SMILES, hydrogens last, ±0.1 kcal/mol)

conformer: shape, ΔE (kcal/mol)
- 1: C1-S2-C4-N5 -67°; C7-C8-C9-O10 -179°; C8-C9-O10-H19 -1°; hydrogen bond O10-H···N11 2.01 Å, 0.00
- 2: C1-S2-C4-N5 113°; C7-C8-C9-O10 -178°; C8-C9-O10-H19 -6°; hydrogen bond O10-H···N11 2.02 Å, 1.07
- 3: C1-S2-C4-N5 -63°; C7-C8-C9-O10 1°; C8-C9-O10-H19 -180°, 1.16